Conformers, calculated (gas phase, atoms numbered as in the SMILES, hydrogens last, machine-learned potential, ±0.4 kJ/mol):

C=C[C@H]1C(=O)OC[C@H]1[C@H]1CO1:

conformer	shape	relative energy (kJ/mol)
1	C1-C2-C3-C4 129°; C7-C8-C9-C10 -146°	0.00
2	C1-C2-C3-C4 -3°; C7-C8-C9-C10 -149°	3.00
3	C1-C2-C3-C4 120°; C7-C8-C9-C10 -146°	3.87
4	C1-C2-C3-C4 116°; C7-C8-C9-C10 -31°	4.65
5	C1-C2-C3-C4 14°; C7-C8-C9-C10 94°	11.25

C=C[C@H]1C(=O)OC[C@@H]1[C@H]1CO1:

conformer	shape	relative energy (kJ/mol)
1	C1-C2-C3-C4 -131°; C7-C8-C9-C10 -136°	0.00
2	C1-C2-C3-C4 115°; C7-C8-C9-C10 -141°	2.60
3	C1-C2-C3-C4 2°; C7-C8-C9-C10 -25°	3.16
4	C1-C2-C3-C4 -138°; C7-C8-C9-C10 84°	3.52
5	C1-C2-C3-C4 -119°; C7-C8-C9-C10 -25°	4.07

C=C[C@H]1C(=O)OC[C@H]1CC(=O)O:

conformer	shape	relative energy (kJ/mol)
1	C1-C2-C3-C4 137°; C7-C8-C9-C10 -71°; C8-C9-C10-O11 -4°; C9-C10-O12-H22 179°	0.00
2	C1-C2-C3-C4 130°; C7-C8-C9-C10 -179°; C8-C9-C10-O11 6°; C9-C10-O12-H22 -180°	1.44
3	C1-C2-C3-C4 -6°; C7-C8-C9-C10 -67°; C8-C9-C10-O11 1°; C9-C10-O12-H22 180°	3.05
4	C1-C2-C3-C4 -13°; C7-C8-C9-C10 -168°; C8-C9-C10-O11 20°; C9-C10-O12-H22 -177°	3.26

C=C[C@H]1C(=O)OC[C@@H]1CC(=O)O:

conformer	shape	relative energy (kJ/mol)
1	C1-C2-C3-C4 129°; C7-C8-C9-C10 67°; C8-C9-C10-O11 -2°; C9-C10-O12-H22 180°	0.00
2	C1-C2-C3-C4 -127°; C7-C8-C9-C10 66°; C8-C9-C10-O11 -2°; C9-C10-O12-H22 180°	0.77
3	C1-C2-C3-C4 0°; C7-C8-C9-C10 178°; C8-C9-C10-O11 -4°; C9-C10-O12-H22 180°	3.37
4	C1-C2-C3-C4 -127°; C7-C8-C9-C10 65°; C8-C9-C10-O11 -77°; C9-C10-O12-H22 -177°	5.55
5	C1-C2-C3-C4 129°; C7-C8-C9-C10 -180°; C8-C9-C10-O11 122°; C9-C10-O12-H22 179°	6.00

C=C[C@H]1C(=O)OC[C@@H]1CC(C)=O:

conformer	shape	relative energy (kJ/mol)
1	C1-C2-C3-C4 128°; C7-C8-C9-C10 67°; C8-C9-C10-C11 179°	0.00
2	C1-C2-C3-C4 -127°; C7-C8-C9-C10 67°; C8-C9-C10-C11 177°	0.76
3	C1-C2-C3-C4 3°; C7-C8-C9-C10 72°; C8-C9-C10-C11 -179°	2.88
4	C1-C2-C3-C4 1°; C7-C8-C9-C10 177°; C8-C9-C10-C11 176°	2.90

C=C[C@H]1C(=O)OC[C@H]1[S@](C)=O:

conformer	shape	relative energy (kJ/mol)
1	C1-C2-C3-C4 -155°; C7-C8-S9-C10 63°	0.00
2	C1-C2-C3-C4 -4°; C7-C8-S9-C10 -70°	5.95
3	C1-C2-C3-C4 107°; C7-C8-S9-C10 171°	8.80
4	C1-C2-C3-C4 130°; C7-C8-S9-C10 -65°	8.85
5	C1-C2-C3-C4 125°; C7-C8-S9-C10 -165°	12.28